Calculated reaction thermochemistry (gas phase, 298.15 K, from a machine-learned potential, ±0.6 kcal/mol)

reaction: type | heat of reaction (kcal/mol)
COc1ccc(F)[nH]1 + ClCl ⇌ COc1cc(Cl)c(F)[nH]1 + Cl: chlorination of the aromatic ring | -25.3
COc1ccc(F)[nH]1 + ClCl ⇌ Fc1ccc(OCCl)[nH]1 + Cl: chlorination of a saturated carbon | -29.6
CC(=O)NCC#CCOC(C)=O + [H][H] ⇌ CC(=O)NCC=CCOC(C)=O: hydrogenation of the C#C bond to C=C | -42.7
CC(=O)NCC#CCOC(C)=O + ClCl ⇌ CC(=O)OCC#CCNC(=O)CCl + Cl: chlorination of a saturated carbon | -26.0